Computed reaction energies (isolated molecules, 298.15 K, ±0.03 to 0.05 eV)

reaction	ΔH (eV)	Gibbs energy of reaction (eV)
C#C + Cc1cccc(C#N)c1 → C#Cc1cccc(C#N)c1 + C	-0.297	-0.268
C#Cc1cc(C#N)cc([N+](=O)[O-])c1 + O → C#Cc1cccc(C#N)c1 + O[N+](=O)[O-]	1.166	1.109
C#Cc1cccc(C(N)=O)c1 → C#Cc1cccc(C#N)c1 + O	0.783	0.291
C=Cc1cccc(C#N)c1 → C#Cc1cccc(C#N)c1 + [H][H]	1.802	1.426
O=C1CCC1c1ccc([N+](=O)[O-])cc1 + O → O=C1CCC1c1ccccc1 + O[N+](=O)[O-]	1.337	1.279
OC1(O)CCC1c1ccccc1 → O=C1CCC1c1ccccc1 + O	0.285	-0.234
ON=C1CCC1c1ccccc1 + O → O=C1CCC1c1ccccc1 + NO	0.336	0.281
N#CC1(O)CCC1c1ccccc1 → O=C1CCC1c1ccccc1 + C#N	0.515	0.015
C=CC1CC1 + CCS(C)(=O)=O → CS(=O)(=O)CC=CC1CC1 + C	-0.265	-0.160
CCCC=CCS(C)(=O)=O → CS(=O)(=O)CC=CC1CC1 + [H][H]	1.551	1.228
CS(=O)(=O)C(Cl)C=CC1CC1 + Cl → CS(=O)(=O)CC=CC1CC1 + ClCl	1.016	0.982
CS(=O)(=O)CCCC1CC1 → CS(=O)(=O)CC=CC1CC1 + [H][H]	1.175	0.774
CC(=NO)c1ccc2ccc([N+](=O)[O-])nc2c1 + O → CC(=O)c1ccc2ccc([N+](=O)[O-])nc2c1 + NO	0.480	0.410
CC(=O)c1ccc2ccc(N)nc2c1 + 2 O → CC(=O)c1ccc2ccc([N+](=O)[O-])nc2c1 + 3 [H][H]	5.162	5.018
CC + O=Cc1ccc2ccc([N+](=O)[O-])nc2c1 → CC(=O)c1ccc2ccc([N+](=O)[O-])nc2c1 + C	-0.401	-0.365
CC(=O)c1ccc2cc([N+](=O)[O-])c([N+](=O)[O-])nc2c1 + O → CC(=O)c1ccc2ccc([N+](=O)[O-])nc2c1 + O[N+](=O)[O-]	0.826	0.760
ClCCCc1ccc(Cl)cc1 → C=CCc1ccc(Cl)cc1 + Cl	0.688	0.208
C=CCc1ccc(Cl)cc1[N+](=O)[O-] + O → C=CCc1ccc(Cl)cc1 + O[N+](=O)[O-]	1.157	1.081
Clc1ccc(CC2CC=CCC2)cc1 → C=CCc1ccc(Cl)cc1 + C=CC=C	1.750	1.097
C=C + CCc1ccc(Cl)cc1 → C=CCc1ccc(Cl)cc1 + C	-0.217	-0.170
CC(=O)Nc1cccc(C)c1 + CCCl → CC(=O)Nc1cccc(CCCl)c1 + C	-0.124	-0.008
CC(=O)Nc1cc(CCCl)ccc1Cl + Cl → CC(=O)Nc1cccc(CCCl)c1 + ClCl	1.312	1.283
CC(=O)Nc1cccc(CCCl)c1[N+](=O)[O-] + O → CC(=O)Nc1cccc(CCCl)c1 + O[N+](=O)[O-]	1.171	1.065
CC(=O)Nc1ccc([N+](=O)[O-])c(CCCl)c1 + O → CC(=O)Nc1cccc(CCCl)c1 + O[N+](=O)[O-]	1.264	1.167
C#CCOC(=O)c1ccc([N+](=O)[O-])c(C)c1 + O → C#CCOC(=O)c1cccc(C)c1 + O[N+](=O)[O-]	1.192	1.101
C#CCOC(=O)c1cccc(CCl)c1 + Cl → C#CCOC(=O)c1cccc(C)c1 + ClCl	1.161	1.115
C#CCOC(=O)c1cccc(C)c1[N+](=O)[O-] + O → C#CCOC(=O)c1cccc(C)c1 + O[N+](=O)[O-]	1.004	0.915
C#CC(Cl)OC(=O)c1cccc(C)c1 + Cl → C#CCOC(=O)c1cccc(C)c1 + ClCl	1.149	1.112
CC(C)(C)c1nc(C(F)(F)F)c([N+](=O)[O-])s1 + O → CC(C)(C)c1nc(C(F)(F)F)cs1 + O[N+](=O)[O-]	0.782	0.709
CC(C)(C)c1nc(C(F)(F)F)c(Cl)s1 + Cl → CC(C)(C)c1nc(C(F)(F)F)cs1 + ClCl	0.928	0.905
CC(C)C + Cc1nc(C(F)(F)F)cs1 → CC(C)(C)c1nc(C(F)(F)F)cs1 + C	-0.217	-0.095
CC(C)(CCl)c1nc(C(F)(F)F)cs1 + Cl → CC(C)(C)c1nc(C(F)(F)F)cs1 + ClCl	1.248	1.217
CN(CCl)CNC(=O)CP(=O)(O)O + Cl → CN(C)CNC(=O)CP(=O)(O)O + ClCl	1.528	1.511
CCP(=O)(O)O + CN(C)CNC=O → CN(C)CNC(=O)CP(=O)(O)O + C	-0.548	-0.342
CC(=O)NCN(C)C + CP(=O)(O)O → CN(C)CNC(=O)CP(=O)(O)O + C	-0.210	0.014
CN(C)CNC(=O)C(Cl)P(=O)(O)O + Cl → CN(C)CNC(=O)CP(=O)(O)O + ClCl	1.036	1.014
CC1(N(C(=O)c2occc2S(C)(=O)=O)C(F)(F)F)NCC(Cl)C(Br)S1 + Cl → CC1(N(C(=O)c2occc2S(C)(=O)=O)C(F)(F)F)NCCC(Br)S1 + ClCl	1.164	1.122
CC1(NC(F)(F)F)NCCC(Br)S1 + CS(=O)(=O)c1ccoc1C(=O)O → CC1(N(C(=O)c2occc2S(C)(=O)=O)C(F)(F)F)NCCC(Br)S1 + O	0.534	0.670
CC1(N(C(=O)c2occc2S(C)(=O)=O)C(F)(F)F)NCCC(Br)S1=O + O → CC1(N(C(=O)c2occc2S(C)(=O)=O)C(F)(F)F)NCCC(Br)S1 + OO	2.093	2.037
CC1(N(C=O)C(F)(F)F)NCCC(Br)S1 + Cc1occc1S(C)(=O)=O → CC1(N(C(=O)c2occc2S(C)(=O)=O)C(F)(F)F)NCCC(Br)S1 + C	0.188	0.367
C[Si](C)(C=CC=CN)CCl + Cl → C[Si](C)(C)C=CC=CN + ClCl	1.165	1.141
C[Si](C)(C)C=CCC(N)Cl → C[Si](C)(C)C=CC=CN + Cl	0.471	0.005
C[Si](C)(C)CC(O)C=CN → C[Si](C)(C)C=CC=CN + O	0.265	-0.226
COCC1C2C=CC=C2C(Br)C1Br → COCC1C=CC2=CC=CC21 + BrBr	1.158	0.651
COCC1C2C=C3C(C=CC31)CC2 → COCC1C=CC2=CC=CC21 + C=C	-0.506	-1.115
COCC1C=CC2=CC=CC21Cl + Cl → COCC1C=CC2=CC=CC21 + ClCl	1.209	1.182
COCC1C=CC2=CC(Br)C(Br)C21 → COCC1C=CC2=CC=CC21 + BrBr	1.299	0.797